Bond dissociation enthalpies, computed (gas phase, 298.15 K, ±2 kJ/mol)

CC(C)c1cccc(C(=O)OCCO)c1:

| bond | radicals formed | bond dissociation enthalpy (kJ/mol) |
| --- | --- | --- |
| C-C | [CH3] + C[CH]c1cccc(C(=O)OCCO)c1 | 321.7 |
| C-C | C[CH]C + O=C(OCCO)c1c[c]ccc1 | 424.6 |
| C-C | CC(C)c1c[c]ccc1 + O=[C]OCCO | 452.5 |
| C-O | CC(C)c1cccc([C]=O)c1 + [O]CCO | 420.1 |
| C-O | CC(C)c1cccc(C([O])=O)c1 + [CH2]CO | 377.9 |
| C-C | [CH2]OC(=O)c1cccc(C(C)C)c1 + [CH2]O | 364.9 |
| C-O | [CH2]COC(=O)c1cccc(C(C)C)c1 + [OH] | 401.7 |
| C-H | [CH2]C(C)c1cccc(C(=O)OCCO)c1 + [H] | 425.4 |
| C-H | C[C](C)c1cccc(C(=O)OCCO)c1 + [H] | 363.4 |
| C-H | CC(C)c1[c]ccc(C(=O)OCCO)c1 + [H] | 469.6 |
| C-H | CC(C)c1c[c]cc(C(=O)OCCO)c1 + [H] | 472.1 |
| C-H | CC(C)c1cc[c]c(C(=O)OCCO)c1 + [H] | 476.9 |
| C-H | CC(C)c1cccc(C(=O)O[CH]CO)c1 + [H] | 415.2 |
| C-H | CC(C)c1cccc(C(=O)OC[CH]O)c1 + [H] | 382.2 |
| O-H | CC(C)c1cccc(C(=O)OCC[O])c1 + [H] | 447.1 |
| C-H | CC(C)c1[c]c(C(=O)OCCO)ccc1 + [H] | 472.5 |

COCP(C)C:

| bond | radicals formed | bond dissociation enthalpy (kJ/mol) |
| --- | --- | --- |
| C-O | [CH3] + CP(C)C[O] | 318.0 |
| C-O | C[O] + [CH2]P(C)C | 330.0 |
| C-P | [CH2]OC + C[P]C | 285.4 |
| C-P | COC[P]C + [CH3] | 317.2 |
| C-H | [CH2]OCP(C)C + [H] | 402.9 |
| C-H | CO[CH]P(C)C + [H] | 383.9 |
| C-H | [CH2]P(C)COC + [H] | 412.1 |

CC(=O)c1ccc(C)cn1:

| bond | radicals formed | bond dissociation enthalpy (kJ/mol) |
| --- | --- | --- |
| C-C | [CH3] + Cc1ccc([C]=O)nc1 | 369.9 |
| C-C | C[C]=O + Cc1cc[c]nc1 | 395.1 |
| C-C | CC(=O)c1cc[c]cn1 + [CH3] | 437.7 |
| C-H | [CH2]C(=O)c1ccc(C)cn1 + [H] | 400.0 |
| C-H | CC(=O)c1[c]cc(C)cn1 + [H] | 480.0 |
| C-H | CC(=O)c1c[c]c(C)cn1 + [H] | 467.6 |
| C-H | [CH2]c1ccc(C(C)=O)nc1 + [H] | 373.0 |
| C-H | CC(=O)c1ccc(C)[c]n1 + [H] | 448.5 |

C=CC(N=C=O)SC:

| bond | radicals formed | bond dissociation enthalpy (kJ/mol) |
| --- | --- | --- |
| C-C | [CH]=C + CS[CH]N=C=O | 382.1 |
| C-N | C=C[CH]SC + [N]=C=O | 307.0 |
| C-S | C=C[CH]N=C=O + C[S] | 227.0 |
| C-S | C=CC([S])N=C=O + [CH3] | 316.5 |
| C-H | [CH]=CC(N=C=O)SC + [H] | 469.3 |
| C-H | C=[C]C(N=C=O)SC + [H] | 461.9 |
| C-H | C=C[C](N=C=O)SC + [H] | 326.7 |
| C-H | [CH2]SC(C=C)N=C=O + [H] | 403.4 |

NCCOP(=O)(O)O:

| bond | radicals formed | bond dissociation enthalpy (kJ/mol) |
| --- | --- | --- |
| C-N | [NH2] + [CH2]COP(=O)(O)O | 388.5 |
| C-C | [CH2]N + [CH2]OP(=O)(O)O | 375.3 |
| C-O | [CH2]CN + [O]P(=O)(O)O | 418.3 |
| O-P | NCC[O] + O=[P](O)O | 495.7 |
| O-P | NCCO[P](=O)O + [OH] | 526.2 |
| N-H | [NH]CCOP(=O)(O)O + [H] | 429.9 |
| C-H | N[CH]COP(=O)(O)O + [H] | 389.5 |
| C-H | NC[CH]OP(=O)(O)O + [H] | 413.0 |
| O-H | NCCOP([O])(=O)O + [H] | 477.9 |

CS(=O)(=O)c1cccc2ccc(F)cc12:

| bond | radicals formed | bond dissociation enthalpy (kJ/mol) |
| --- | --- | --- |
| C-S | [CH3] + O=[S](=O)c1cccc2ccc(F)cc12 | 302.8 |
| C-S | C[S](=O)=O + Fc1ccc2ccc[c]c2c1 | 343.3 |
| C-F | CS(=O)(=O)c1cccc2cc[c]cc12 + [F] | 529.0 |
| C-H | [CH2]S(=O)(=O)c1cccc2ccc(F)cc12 + [H] | 437.1 |
| C-H | CS(=O)(=O)c1[c]ccc2ccc(F)cc12 + [H] | 480.3 |
| C-H | CS(=O)(=O)c1c[c]cc2ccc(F)cc12 + [H] | 475.5 |
| C-H | CS(=O)(=O)c1cc[c]c2ccc(F)cc12 + [H] | 473.9 |
| C-H | CS(=O)(=O)c1cccc2[c]cc(F)cc12 + [H] | 475.5 |
| C-H | CS(=O)(=O)c1cccc2c[c]c(F)cc12 + [H] | 483.1 |
| C-H | CS(=O)(=O)c1cccc2ccc(F)[c]c12 + [H] | 483.6 |